Relaxed molecules, calculated positions (Å). Atoms in the order of the SMILES, hydrogens last

{"atoms": ["C", "C", "C", "O", "C", "C", "Si", "C", "C", "C", "C", "C", "C", "H", "H", "H", "H", "H", "H", "H", "H", "H", "H", "H", "H", "H", "H", "H", "H", "H", "H", "H", "H"],
 "positions": [[-2.118, -2.998, 1.126], [-1.496, -1.952, 0.586], [-0.044, -1.924, 0.195], [0.081, -1.294, -1.089], [0.033, 0.057, -1.135], [-0.112, 0.939, -0.134], [-0.114, 2.768, -0.43], [-1.642, 3.512, 0.348], [1.396, 3.542, 0.355], [-0.107, 3.115, -2.267], [0.593, -3.272, 0.082], [2.086, -3.36, 0.184], [1.228, -3.864, 1.309], [-3.165, -2.945, 1.382], [-1.6, -3.925, 1.332], [-2.044, -1.038, 0.396], [0.527, -1.334, 0.921], [0.139, 0.377, -2.165], [-0.231, 0.574, 0.881], [-1.681, 3.292, 1.416], [-2.55, 3.113, -0.106], [-1.654, 4.597, 0.232], [1.434, 3.332, 1.426], [2.31, 3.152, -0.093], [1.393, 4.626, 0.229], [-0.983, 2.69, -2.757], [-0.116, 4.192, -2.445], [0.782, 2.71, -2.753], [0.101, -3.952, -0.599], [2.591, -4.086, -0.434], [2.625, -2.436, 0.335], [1.19, -3.28, 2.217], [1.148, -4.931, 1.454]]}

Bonds of each atom but hydrogen, with their lengths:
C1: C2 1.331, H14 1.079, H15 1.082
C2: C1 1.331, C3 1.504, H16 1.082
C3: C2 1.504, O4 1.436, C11 1.495, H17 1.096
O4: C3 1.436, C5 1.353
C5: O4 1.353, C6 1.342, H18 1.084
C6: C5 1.342, Si7 1.853, H19 1.085
Si7: C6 1.853, C8 1.869, C9 1.870, C10 1.869
C8: Si7 1.869, H20 1.091, H21 1.091, H22 1.091
C9: Si7 1.870, H23 1.092, H24 1.090, H25 1.091
C10: Si7 1.869, H26 1.090, H27 1.092, H28 1.091
C11: C3 1.495, C12 1.499, C13 1.503, H29 1.081
C12: C11 1.499, C13 1.502, H30 1.079, H31 1.080
C13: C11 1.503, C12 1.502, H32 1.080, H33 1.080

Double bonds: C1=C2, C5=C6

SMILES: C=C[C@H](O/C=C/[Si](C)(C)C)C1CC1

{"atoms": ["O", "C", "C", "C", "C", "C", "O", "C", "C", "C", "O", "H", "H", "H", "H", "H", "H", "H", "H", "H", "H", "H", "H", "H", "H"],
 "positions": [[-0.843, -0.89, -2.019], [-0.646, 0.216, -1.158], [-1.863, 0.382, -0.304], [-3.007, 1.189, -0.84], [-2.154, 1.742, 0.269], [0.646, 0.037, -0.364], [1.661, -0.096, -1.353], [0.609, -1.167, 0.566], [1.871, -1.416, 1.347], [2.826, -0.373, 1.715], [3.124, -1.288, 0.646], [0.006, -1.034, -2.45], [-0.514, 1.13, -1.751], [-2.127, -0.474, 0.3], [-4.008, 0.869, -0.597], [-2.888, 1.615, -1.825], [-2.578, 1.797, 1.259], [-1.473, 2.542, 0.022], [0.805, 0.952, 0.219], [2.43, -0.497, -0.926], [0.373, -2.056, -0.021], [-0.199, -1.035, 1.29], [1.845, -2.295, 1.981], [2.659, 0.647, 1.399], [3.444, -0.502, 2.594]]}

Bonds of each atom but hydrogen, with their lengths:
O1: C2 1.415, H12 0.963
C2: O1 1.415, C3 1.496, C6 1.527, H13 1.097
C3: C2 1.496, C4 1.499, C5 1.504, H14 1.080
C4: C3 1.499, C5 1.504, H15 1.079, H16 1.080
C5: C3 1.504, C4 1.504, H17 1.078, H18 1.079
C6: C2 1.527, O7 1.423, C8 1.522, H19 1.097
O7: C6 1.423, H20 0.967
C8: C6 1.522, C9 1.505, H21 1.091, H22 1.093
C9: C8 1.505, C10 1.461, O11 1.441, H23 1.084
C10: C9 1.461, O11 1.438, H24 1.081, H25 1.082
O11: C9 1.441, C10 1.438

SMILES: O[C@@H](C1CC1)[C@H](O)C[C@@H]1CO1

{"atoms": ["O", "C", "C", "C", "C", "C", "C", "C", "C", "C", "F", "F", "F", "C", "C", "H", "H", "H", "H", "H", "H", "H"],
 "positions": [[1.248, -5.43, -2.535], [0.579, -4.49, -2.415], [-0.186, -3.421, -2.278], [0.143, -2.346, -1.363], [-0.617, -1.248, -1.215], [-0.342, -0.131, -0.311], [0.659, -0.166, 0.669], [0.889, 0.925, 1.491], [0.118, 2.075, 1.353], [0.327, 3.244, 2.265], [0.18, 4.409, 1.622], [-0.557, 3.251, 3.275], [1.545, 3.244, 2.816], [-0.889, 2.127, 0.396], [-1.113, 1.031, -0.424], [-1.076, -3.391, -2.89], [1.056, -2.458, -0.791], [-1.512, -1.153, -1.82], [1.26, -1.054, 0.8], [1.667, 0.885, 2.239], [-1.487, 3.02, 0.289], [-1.893, 1.075, -1.172]]}

Bonds of each atom but hydrogen, with their lengths:
O1: C2 1.160
C2: O1 1.160, C3 1.322
C3: C2 1.322, C4 1.450, H16 1.081
C4: C3 1.450, C5 1.344, H17 1.083
C5: C4 1.344, C6 1.463, H18 1.084
C6: C5 1.463, C7 1.401, C15 1.399
C7: C6 1.401, C8 1.385, H19 1.080
C8: C7 1.385, C9 1.391, H20 1.080
C9: C8 1.391, C10 1.497, C14 1.390
C10: C9 1.497, F11 1.339, F12 1.342, F13 1.337
F11: C10 1.339
F12: C10 1.342
F13: C10 1.337
C14: C9 1.390, C15 1.387, H21 1.080
C15: C6 1.399, C14 1.387, H22 1.082

Double bonds: O1=C2, C2=C3, C4=C5
Aromatic bonds: C6:C7, C6:C15, C7:C8, C8:C9, C9:C14, C14:C15

SMILES: O=C=C/C=C/c1ccc(C(F)(F)F)cc1